# Bond strengths of CC(=O)OC(C)CCC#N (computed, isolated molecules, 298.15 K, machine-learned potential, ±2 kJ/mol)

| bond | radicals formed | bond dissociation enthalpy (kJ/mol) |
| --- | --- | --- |
| C-C | [CH2]C(C)OC(C)=O + [CH2]C#N | 355 |
| C-C | C[CH]OC(C)=O + [CH2]CC#N | 379 |
| C-O | CC([O])=O + C[CH]CCC#N | 379 |
| C-C | CC(=O)O[CH]CCC#N + [CH3] (methyl radical) | 380 |
| C-H | CC(=O)OC(C)C[CH]C#N + [H] (hydrogen atom) | 390 |
| C-C | [CH3] (methyl radical) + CC(CCC#N)O[C]=O | 395 |
| C-H | [CH2]C(=O)OC(C)CCC#N + [H] (hydrogen atom) | 414 |
| C-H | C[C](CCC#N)OC(C)=O + [H] (hydrogen atom) | 417 |
| C-O | C[C]=O (acetyl radical) + CC([O])CCC#N | 421 |
| C-H | CC(=O)OC(C)[CH]CC#N + [H] (hydrogen atom) | 422 |
| C-H | [CH2]C(CCC#N)OC(C)=O + [H] (hydrogen atom) | 431 |
| C-C | [CH2]CC(C)OC(C)=O + [C]#N | 508 |